## Proton affinities of CC(C)(N)CC(F)(F)F, calculated (gas phase, 298.15 K, ±2 kJ/mol)

{"ion_formed": "CC(C)([NH3+])CC(F)(F)F", "atom": "N", "proton_affinity_kj_per_mol": 911}